Relaxed molecules, calculated positions (Å). Atoms in no particular order

H1: at (0.969, 0.704, -2.336)
H2: at (0.811, -1.126, 0.946)
H3: at (0.791, 2.176, 0.559)
H4: at (0.246, -2.529, 0.040)
H5: at (-0.645, -0.708, -2.772)
C6: at (0.186, -0.724, -1.051)
H7: at (-2.998, 1.140, 1.949)
C8: at (1.031, 0.269, -1.340)
H9: at (2.993, 0.971, -0.917)
C10: at (-1.327, -1.334, 0.851)
N11: at (1.677, 2.231, 0.071)
O12: at (-2.914, 0.247, 1.592)
O13: at (-0.732, -1.205, -1.955)
H14: at (-2.103, -1.604, 0.139)
C15: at (-1.601, 0.051, 1.363)
C16: at (2.030, 0.896, -0.410)
H17: at (-1.434, -2.007, 1.705)
C18: at (0.063, -1.471, 0.239)
H19: at (1.543, 2.857, -0.712)
H20: at (2.190, 0.265, 0.461)
O21: at (-0.776, 0.902, 1.580)

Bonds of each atom but hydrogen, with their lengths:
C6: C8 1.336, O13 1.375, C18 1.496
C8: H1 1.089, C6 1.336, C16 1.502
C10: H14 1.087, C15 1.502, H17 1.093, C18 1.525
N11: H3 1.013, C16 1.462, H19 1.011
O12: H7 0.965, C15 1.347
O13: H5 0.960, C6 1.375
C15: C10 1.502, O12 1.347, O21 1.205
C16: C8 1.502, H9 1.091, N11 1.462, H20 1.087
C18: H2 1.086, H4 1.092, C6 1.496, C10 1.525
O21: C15 1.205

Double bonds: C6=C8, C15=O21

SMILES: NC/C=C(/O)CCC(=O)O

Atoms in the order of the SMILES: N11, C16, C8, C6, O13, C18, C10, C15, O21, O12


C1: at (0.818, -2.826, 3.452)
Si2: at (0.284, -2.234, 1.769)
H3: at (1.483, -1.177, -0.992)
C4: at (-1.864, 4.045, -1.666)
C5: at (-1.135, 2.927, -1.271)
H6: at (2.154, 0.786, 1.906)
H7: at (-1.692, -1.050, 0.865)
H8: at (-2.138, -2.076, 2.230)
C9: at (1.562, -0.932, 1.190)
H10: at (1.273, -4.076, 0.430)
H11: at (-1.330, -0.530, 2.513)
H12: at (0.186, 2.236, -4.292)
H13: at (0.883, -1.989, 4.146)
H14: at (2.546, -1.423, 1.193)
C15: at (1.263, -0.481, -0.188)
H16: at (-2.471, 4.579, -0.946)
H17: at (-1.187, 2.594, -0.246)
C18: at (0.707, 0.695, -0.509)
H19: at (0.106, -3.549, 3.853)
N20: at (-1.873, 4.524, -2.909)
H21: at (-1.158, 4.274, -4.820)
H22: at (1.796, -3.308, 3.410)
H23: at (-0.043, -3.297, -0.452)
C24: at (-0.374, 2.255, -2.223)
C25: at (-0.385, 2.742, -3.528)
H26: at (-0.400, -4.421, 0.855)
C27: at (0.281, -3.632, 0.534)
O28: at (0.820, 0.324, -2.840)
C29: at (-1.375, -1.394, 1.850)
H30: at (0.457, 1.407, 0.264)
C31: at (0.425, 1.022, -1.923)
C32: at (-1.137, 3.871, -3.816)
O33: at (1.516, 0.114, 2.159)

Bonds of each atom but hydrogen, with their lengths:
C1: Si2 1.862, H13 1.089, H19 1.091, H22 1.091
Si2: C1 1.862, C9 1.914, C27 1.865, C29 1.861
C4: C5 1.392, H16 1.083, N20 1.332
C5: C4 1.392, H17 1.079, C24 1.392
C9: Si2 1.914, H14 1.100, C15 1.480, O33 1.427
C15: H3 1.086, C9 1.480, C18 1.340
C18: C15 1.340, H30 1.080, C31 1.478
N20: C4 1.332, C32 1.338
C24: C5 1.392, C25 1.393, C31 1.500
C25: H12 1.080, C24 1.393, C32 1.387
C27: Si2 1.865, H10 1.092, H23 1.091, H26 1.091
O28: C31 1.218
C29: Si2 1.861, H7 1.090, H8 1.092, H11 1.090
C31: C18 1.478, C24 1.500, O28 1.218
C32: N20 1.338, H21 1.082, C25 1.387
O33: H6 0.961, C9 1.427

Double bonds: C15=C18, O28=C31
Aromatic bonds: C4:C5, C4:N20, C5:C24, N20:C32, C24:C25, C25:C32

SMILES: C[Si](C)(C)[C@H](O)/C=C/C(=O)c1ccncc1

Atoms in the order of the SMILES: C1, Si2, C27, C29, C9, O33, C15, C18, C31, O28, C24, C25, C32, N20, C4, C5